Calculated bond lengths and angles (gas phase, atoms numbered as in the SMILES, hydrogens last)

CC(=O)NC/C=C/C(=O)CC(F)(F)F

bond	length (Å)
C1-C2	1.508
C2=O3	1.217
C2-N4	1.363
N4-C5	1.442
C5-C6	1.497
C6=C7	1.334
C7-C8	1.480
C8=O9	1.212
C8-C10	1.523
C10-C11	1.507
C11-F12	1.336
C11-F13	1.335
C11-F14	1.342

angle	value (degrees)
C1-C2-O3	122.5
C1-C2-N4	115.5
O3-C2-N4	122.0
C2-N4-C5	121.4
N4-C5-C6	114.9
C5-C6-C7	125.1
C6-C7-C8	120.5
C7-C8-O9	123.2
C7-C8-C10	117.0
O9-C8-C10	119.8
C8-C10-C11	113.0
C10-C11-F12	110.9
C10-C11-F13	111.9
C10-C11-F14	112.2

CC(=O)NC/C=C\C(=O)CC(F)(F)F

bond	length (Å)
C1-C2	1.508
C2=O3	1.220
C2-N4	1.359
N4-C5	1.448
C5-C6	1.507
C6=C7	1.342
C7-C8	1.474
C8=O9	1.218
C8-C10	1.522
C10-C11	1.508
C11-F12	1.335
C11-F13	1.339
C11-F14	1.336

angle	value (degrees)
C1-C2-O3	122.3
C1-C2-N4	115.7
O3-C2-N4	122.0
C2-N4-C5	119.9
N4-C5-C6	112.7
C5-C6-C7	125.5
C6-C7-C8	123.9
C7-C8-O9	123.6
C7-C8-C10	117.2
O9-C8-C10	119.2
C8-C10-C11	112.7
C10-C11-F12	111.6
C10-C11-F13	112.1
C10-C11-F14	110.8

C=C[C@H](c1nc(N)ns1)n1ccc([Si](C)(C)C[N+](=O)[O-])n1

bond	length (Å)
C1=C2	1.329
C2-C3	1.505
C3-C4	1.507
C4:N5	1.306
N5:C6	1.372
C6-N7	1.370
C6:N8	1.313
N8:S9	1.650
C3-N10	1.453
N10:C11	1.351
C11:C12	1.378
C12:C13	1.414
C13-Si14	1.860
Si14-C15	1.854
Si14-C16	1.857
Si14-C17	1.904
C17-N18	1.478
N18=O19	1.224
N18-O20	1.223
C13:N21	1.344
S9:C4	1.712
N21:N10	1.339

angle	value (degrees)
C1-C2-C3	122.5
C2-C3-C4	111.0
C2-C3-N10	110.8
C4-C3-N10	110.7
C3-C4-N5	121.1
C3-C4-S9	126.4
N5-C4-S9	112.4
C4-N5-C6	108.1
N5-C6-N7	118.5
N5-C6-N8	119.5
N7-C6-N8	122.0
C6-N8-S9	107.7
N8-S9-C4	92.3
C3-N10-C11	128.4